Geometry and vibrations, computed (gas phase, Å, at the energy minimum)

Cc1ccc(/C=N/[C@H]2CCS[C@H](F)[C@@H]2F)c(Cl)c1, C13H14ClF2NS:

Vibrational wavenumbers, cm⁻¹: 14, 22, 34, 43, 72, 98, 122, 157, 166, 187, 204, 245, 253, 291, 311, 338, 361, 368, 413, 424, 443, 455, 484, 526, 534, 569, 605, 685, 697, 714, 727, 809, 821, 842, 874, 885, 894, 911, 954, 981, 1000, 1022, 1026, 1062, 1068, 1072, 1081, 1088, 1115, 1146, 1154, 1198, 1232, 1236, 1253, 1267, 1299, 1303, 1315, 1326, 1334, 1351, 1365, 1386, 1405, 1418, 1427, 1433, 1478, 1491, 1497, 1499, 1531, 1603, 1655, 1691, 2995, 3042, 3044, 3064, 3078, 3084, 3095, 3098, 3110, 3122, 3133, 3182, 3194, 3207
Zero-point energy: 6.745 eV
Entropy at 298.15 K (vibrations below 60 cm^-1 counted as 60): 564.8 J/(mol K)
Rotational constants (GHz): 0.789, 0.139, 0.130

32
Cc1ccc(/C=N/[C@H]2CCS[C@H](F)[C@@H]2F)c(Cl)c1 C13H14ClF2NS
H 0.6129 0.9698 6.0506
H 0.4735 -0.1959 -2.5506
H -0.8598 -2.8099 -1.6994
F -1.7890 1.0455 -2.3015
H 1.1202 0.9912 -0.9003
C 0.8928 1.8088 5.4167
F -0.8448 0.1962 -4.6988
S -1.7488 -2.2609 -4.4780
H 1.9010 2.1207 5.6826
H -0.6400 -0.1219 4.2492
C -0.1455 -2.6346 -3.7236
C -0.1377 0.1019 2.1841
C -1.8195 -0.5297 -4.0340
C 0.8074 1.4378 3.9640
H -2.4513 -0.8289 -2.0131
C -1.6498 -0.3133 -2.5435
N -0.2645 -0.5106 -0.5908
H 2.2396 2.9088 3.3188
H 0.6315 -2.1224 -4.2902
C 1.4685 1.7919 1.6709
C 1.5656 2.1188 3.0176
H 0.2193 2.6363 5.6423
C -0.0465 0.4219 3.5266
C -0.2980 -0.7662 -2.0175
C 0.5098 0.4208 -0.1985
C -0.0960 -2.2616 -2.2528
C 0.6193 0.7794 1.2220
H -0.0101 -3.7062 -3.8588
H 0.8737 -2.5415 -1.8365
H -2.7900 -0.1547 -4.3567
Cl 2.4522 2.6924 0.5579
H -0.7959 -0.6838 1.8413

Cc1ccc(/C=N/[C@H]2CCS[C@@H](F)[C@H]2F)c(Cl)c1, C13H14ClF2NS:

Vibrational wavenumbers, cm⁻¹: 12, 17, 35, 42, 72, 93, 130, 158, 174, 193, 221, 244, 250, 300, 316, 339, 348, 382, 399, 426, 434, 458, 474, 518, 562, 573, 626, 689, 696, 727, 777, 804, 813, 841, 851, 890, 903, 939, 948, 968, 990, 998, 1005, 1020, 1064, 1074, 1078, 1093, 1109, 1153, 1155, 1189, 1230, 1239, 1250, 1274, 1300, 1314, 1318, 1332, 1347, 1362, 1379, 1395, 1399, 1418, 1426, 1428, 1470, 1482, 1494, 1501, 1533, 1603, 1656, 1693, 2984, 3042, 3042, 3067, 3071, 3075, 3084, 3092, 3108, 3132, 3135, 3180, 3196, 3206
Zero-point energy: 6.747 eV
Entropy at 298.15 K (vibrations below 60 cm^-1 counted as 60): 562.3 J/(mol K)
Rotational constants (GHz): 0.641, 0.172, 0.154

32
Cc1ccc(/C=N/[C@H]2CCS[C@@H](F)[C@H]2F)c(Cl)c1 C13H14ClF2NS
H 0.1422 -4.6816 1.2245
C 0.2392 2.3187 -2.6373
C -0.1789 -3.6503 1.1835
C -0.9533 -0.9941 1.0374
C -0.7768 3.1836 -1.9103
H -0.2852 1.5805 -3.2464
S 0.0039 4.4988 -0.9401
C 1.1483 1.5693 -1.6637
N 0.3465 0.6787 -0.8495
H 1.7567 4.1859 0.5826
C 0.5014 -2.7619 0.3569
H 1.8038 -0.7815 -1.0062
H -1.4245 3.7032 -2.6143
C -1.6331 -1.8701 1.8612
C 0.8398 -0.4676 -0.6011
H -2.4625 -1.5121 2.4570
C 1.0917 3.4925 0.0671
C -1.2564 -3.2152 1.9446
H -2.0772 -3.7757 3.8468
H -1.3936 2.5779 -1.2504
H 1.9075 1.0121 -2.2278
F 0.4034 2.7878 1.0310
H -1.5180 -5.1368 2.8720
F 2.7659 1.8352 0.0434
C -2.0066 -4.1659 2.8322
Cl 1.8312 -3.3861 -0.5703
H 2.5433 3.1730 -1.4338
C 0.1302 -1.4227 0.2598
H -3.0227 -4.3127 2.4656
H -1.2298 0.0491 0.9777
C 1.9191 2.5522 -0.7883
H 0.8445 2.9359 -3.3038

Cc1ccc(/C=N/O)[nH]1, C6H8N2O:

Vibrational wavenumbers, cm⁻¹: 96, 118, 118, 158, 238, 315, 378, 386, 407, 467, 538, 638, 653, 676, 784, 809, 852, 957, 983, 991, 1008, 1035, 1060, 1065, 1203, 1266, 1284, 1313, 1419, 1423, 1443, 1473, 1492, 1516, 1554, 1622, 1681, 3037, 3097, 3139, 3144, 3245, 3259, 3663, 3848
Zero-point energy: 3.710 eV
Entropy at 298.15 K (vibrations below 60 cm^-1 counted as 60): 384.4 J/(mol K)
Rotational constants (GHz): 4.459, 0.866, 0.729

17
Cc1ccc(/C=N/O)[nH]1 C6H8N2O
C -0.9103 -0.1816 1.1476
C 0.1726 -0.2828 -0.8172
H 0.7735 1.0332 0.7028
H 3.4957 1.8036 -2.3499
H -2.3962 -1.7100 0.6749
H -2.0513 -0.2492 2.9292
C -1.1986 0.2925 2.5284
H -1.0865 -1.8335 -1.7063
N 0.1257 0.3229 0.4124
H 1.1536 -0.4670 -2.7575
H -1.4363 1.3566 2.5452
C -1.5409 -1.1307 0.3728
N 2.0412 0.9517 -1.5533
C -0.8585 -1.1973 -0.8685
C 1.1644 0.0530 -1.8043
H -0.3503 0.1267 3.1931
O 2.9024 1.1118 -2.6493

Cc1ccc(/C=N\O)[nH]1, C6H8N2O:

Vibrational wavenumbers, cm⁻¹: 88, 108, 152, 168, 266, 304, 382, 389, 532, 548, 596, 648, 675, 687, 787, 829, 858, 902, 919, 985, 1012, 1035, 1062, 1066, 1199, 1283, 1320, 1328, 1371, 1419, 1445, 1466, 1492, 1515, 1525, 1610, 1698, 3038, 3098, 3140, 3188, 3244, 3258, 3664, 3854
Zero-point energy: 3.729 eV
Entropy at 298.15 K (vibrations below 60 cm^-1 counted as 60): 379.1 J/(mol K)
Rotational constants (GHz): 3.365, 1.158, 0.866

17
Cc1ccc(/C=N\O)[nH]1 C6H8N2O
C 0.3370 -0.2924 2.3222
H 2.9502 1.1358 2.1864
N 1.4383 0.2041 2.7583
H 1.2369 0.6781 -0.1190
N 0.3479 0.2112 -0.1307
C -1.4343 -0.8809 0.6176
H 0.8598 0.0223 -2.9004
H -0.2494 -0.7659 3.0987
C -1.5754 -0.6761 -0.7720
O 2.1782 0.8141 1.7176
C -0.0767 0.4730 -2.5707
H -0.8514 0.1989 -3.2817
H -2.3977 -0.9839 -1.3946
C -0.2272 -0.3203 1.0002
H 0.0429 1.5563 -2.6007
C -0.4552 0.0032 -1.2099
H -2.1238 -1.3775 1.2788

Cc1ccc(/C=N/O)c(C#CC2CCCCC2)c1, C16H19NO:

Vibrational wavenumbers, cm⁻¹: 7, 33, 40, 44, 62, 96, 105, 120, 145, 206, 213, 245, 279, 319, 337, 353, 368, 384, 408, 410, 421, 454, 491, 502, 530, 566, 590, 617, 648, 712, 750, 793, 797, 832, 840, 867, 876, 883, 906, 910, 950, 968, 984, 992, 998, 1030, 1039, 1051, 1056, 1064, 1105, 1128, 1129, 1151, 1170, 1198, 1230, 1256, 1279, 1293, 1294, 1303, 1305, 1322, 1328, 1356, 1358, 1387, 1388, 1389, 1403, 1418, 1435, 1447, 1484, 1489, 1491, 1496, 1496, 1503, 1509, 1536, 1603, 1653, 1676, 2286, 3014, 3025, 3026, 3031, 3032, 3039, 3043, 3076, 3080, 3082, 3085, 3088, 3106, 3130, 3139, 3176, 3185, 3208, 3841
Zero-point energy: 8.554 eV
Entropy at 298.15 K (vibrations below 60 cm^-1 counted as 60): 566.7 J/(mol K)
Rotational constants (GHz): 0.533, 0.246, 0.183

37
Cc1ccc(/C=N/O)c(C#CC2CCCCC2)c1 C16H19NO
C -1.9103 -1.9308 2.5418
C 0.2404 -1.6594 3.6208
H -1.7742 -1.0231 -0.7965
C 1.5802 0.3368 -2.2200
H 3.1372 1.4460 -1.2080
C -0.4669 1.7214 -2.7719
C 1.4325 2.7535 -1.4834
H 0.9355 -0.8514 5.4819
H -1.2355 1.9009 -3.5247
H 0.7607 3.3563 -3.4345
H 0.9914 2.4776 -0.5220
C -1.3889 -1.4774 1.3259
C 0.3199 2.9996 -2.4980
H -0.3479 3.7854 -2.1427
C 1.0340 -0.2144 -0.9770
H 2.0082 3.6658 -1.3216
C 0.5494 -0.6333 0.0499
H 2.2670 -0.4020 -2.6397
O -4.0406 -1.5271 -1.0951
C 0.4561 0.5996 -3.2348
C 1.0952 -1.7286 4.8538
H 0.9205 0.8804 -4.1842
H -1.5352 -2.3742 4.5973
H 1.8045 -0.9341 2.3465
H -0.9817 1.4105 -1.8589
H 2.1519 -1.7672 4.5972
C 2.3578 1.6342 -1.9467
C -0.0331 -1.1142 1.2651
H -4.9466 -1.8062 -0.9455
C 0.7617 -1.2142 2.4148
H -2.9524 -2.2125 2.5849
C -1.1112 -2.0192 3.6670
H 0.8531 -2.6077 5.4489
H -0.1072 -0.3183 -3.4064
C -2.2213 -1.3782 0.1275
N -3.4561 -1.7057 0.1643
H 2.8514 1.9313 -2.8762

Cc1ccc(/C=N\O)c(C#CC2CCCCC2)c1, C16H19NO:

Vibrational wavenumbers, cm⁻¹: 7, 20, 25, 36, 55, 88, 103, 136, 179, 217, 238, 260, 276, 315, 336, 356, 376, 416, 420, 426, 452, 458, 491, 542, 549, 578, 604, 646, 694, 716, 754, 795, 796, 833, 840, 854, 875, 882, 905, 908, 929, 941, 949, 991, 997, 1029, 1039, 1050, 1056, 1064, 1106, 1123, 1130, 1154, 1168, 1201, 1223, 1256, 1284, 1294, 1299, 1304, 1321, 1326, 1356, 1356, 1362, 1387, 1388, 1389, 1400, 1403, 1417, 1441, 1484, 1489, 1492, 1495, 1496, 1503, 1509, 1520, 1604, 1652, 1688, 2284, 3015, 3025, 3026, 3031, 3032, 3040, 3046, 3078, 3080, 3083, 3086, 3089, 3107, 3130, 3176, 3182, 3185, 3267, 3841
Zero-point energy: 8.575 eV
Entropy at 298.15 K (vibrations below 60 cm^-1 counted as 60): 560.5 J/(mol K)
Rotational constants (GHz): 0.621, 0.236, 0.184

37
Cc1ccc(/C=N\O)c(C#CC2CCCCC2)c1 C16H19NO
C -0.2536 -1.0684 1.2283
C 0.3560 -2.1044 3.7323
C 0.8649 -0.5638 1.9296
C 1.0333 1.1932 -3.0426
H 1.3959 3.2789 -2.6102
H 0.2497 2.9964 -3.9105
C -1.7500 1.8548 -2.3526
C -0.1178 0.2777 -3.4441
H -0.4781 0.5616 -4.4369
H 4.1282 1.1468 2.7931
H -2.5472 -3.7798 3.1348
O 3.3327 0.6122 2.7493
H -1.0801 -4.6763 3.5179
C 0.5687 2.6417 -2.9252
H 0.5963 -2.4964 4.7123
N 2.7287 1.0972 1.5834
H -0.2614 2.4982 -0.9440
H -1.8845 -2.4480 1.2316
H -1.7473 -3.5508 4.6926
C 1.6261 0.5119 1.2886
C -0.9413 -0.1486 -1.1511
C -1.2989 0.3895 -2.4666
C -0.5973 2.7673 -1.9492
C -1.5801 -3.7136 3.6290
H 1.9895 -0.7308 3.7480
H 1.4380 0.8615 -2.0826
H 1.1999 0.9089 0.3761
C -1.0348 -2.0812 1.7919
H -2.5722 1.9325 -1.6409
C 1.1490 -1.1044 3.1909
H -2.1307 -0.2043 -2.8523
H 0.2152 -0.7588 -3.5011
C -0.7452 -2.6119 3.0424
H -2.1314 2.1636 -3.3301
C -0.6177 -0.5637 -0.0611
H -0.9440 3.8003 -1.9004
H 1.8415 1.1110 -3.7704